Effects of one substituent (calculated, gas phase, 298.15 K, ±2 kJ/mol)

Bond dissociation enthalpy:

substituent: molecule | product | bond dissociation enthalpy (kJ/mol)
dimethylamino: CN(C)c1cccc(C(C)(C)C)n1 | CN(C)c1[c]ccc(C(C)(C)C)n1 + [H] | 462.6
cyclopropyl: CC(C)(C)c1cccc(C2CC2)n1 | CC(C)(C)c1cc[c]c(C2CC2)n1 + [H] | 466.1
phenyl: CC(C)(C)c1cccc(-c2ccccc2)n1 | CC(C)(C)c1cc[c]c(-c2ccccc2)n1 + [H] | 468.4
tert-butyl: CC(C)(C)c1cccc(C(C)(C)C)n1 | CC(C)(C)c1[c]ccc(C(C)(C)C)n1 + [H] | 468.8
ethyl: CCc1cccc(C(C)(C)C)n1 | CCc1[c]ccc(C(C)(C)C)n1 + [H] | 472.9
isopropyl: CC(C)c1cccc(C(C)(C)C)n1 | CC(C)c1[c]ccc(C(C)(C)C)n1 + [H] | 473.1
benzyl: CC(C)(C)c1cccc(Cc2ccccc2)n1 | CC(C)(C)c1cc[c]c(Cc2ccccc2)n1 + [H] | 473.3
vinyl: C=Cc1cccc(C(C)(C)C)n1 | C=Cc1[c]ccc(C(C)(C)C)n1 + [H] | 473.3
aminomethyl: CC(C)(C)c1cccc(CN)n1 | CC(C)(C)c1cc[c]c(CN)n1 + [H] | 473.5
amino: CC(C)(C)c1cccc(N)n1 | CC(C)(C)c1cc[c]c(N)n1 + [H] | 473.7
H: CC(C)(C)c1ccccn1 | CC(C)(C)c1cc[c]cn1 + [H] | 474.9
hydroxymethyl: CC(C)(C)c1cccc(CO)n1 | CC(C)(C)c1cc[c]c(CO)n1 + [H] | 475.3
methylthio: CSc1cccc(C(C)(C)C)n1 | CSc1[c]ccc(C(C)(C)C)n1 + [H] | 476.4
mercapto: CC(C)(C)c1cccc(S)n1 | CC(C)(C)c1cc[c]c(S)n1 + [H] | 476.5
ethynyl: C#Cc1cccc(C(C)(C)C)n1 | C#Cc1[c]ccc(C(C)(C)C)n1 + [H] | 477.8
acetamido: CC(=O)Nc1cccc(C(C)(C)C)n1 | CC(=O)Nc1[c]ccc(C(C)(C)C)n1 + [H] | 479.3
bromo: CC(C)(C)c1cccc(Br)n1 | CC(C)(C)c1cc[c]c(Br)n1 + [H] | 479.8
trifluoromethyl: CC(C)(C)c1cccc(C(F)(F)F)n1 | CC(C)(C)c1cc[c]c(C(F)(F)F)n1 + [H] | 479.9
chloro: CC(C)(C)c1cccc(Cl)n1 | CC(C)(C)c1cc[c]c(Cl)n1 + [H] | 480.5
methoxy: COc1cccc(C(C)(C)C)n1 | COc1[c]ccc(C(C)(C)C)n1 + [H] | 480.7
acetoxy: CC(=O)Oc1cccc(C(C)(C)C)n1 | CC(=O)Oc1[c]ccc(C(C)(C)C)n1 + [H] | 480.7
cyano: CC(C)(C)c1cccc(C#N)n1 | CC(C)(C)c1cc[c]c(C#N)n1 + [H] | 480.7
methoxycarbonyl: COC(=O)c1cccc(C(C)(C)C)n1 | COC(=O)c1[c]ccc(C(C)(C)C)n1 + [H] | 481.4
hydroxy: CC(C)(C)c1cccc(O)n1 | CC(C)(C)c1cc[c]c(O)n1 + [H] | 481.6
acetyl: CC(=O)c1cccc(C(C)(C)C)n1 | CC(=O)c1[c]ccc(C(C)(C)C)n1 + [H] | 482.4
fluoro: CC(C)(C)c1cccc(F)n1 | CC(C)(C)c1cc[c]c(F)n1 + [H] | 482.5
formyl: CC(C)(C)c1cccc(C=O)n1 | CC(C)(C)c1cc[c]c(C=O)n1 + [H] | 482.9
nitro: CC(C)(C)c1cccc([N+](=O)[O-])n1 | CC(C)(C)c1cc[c]c([N+](=O)[O-])n1 + [H] | 483.6
carbamoyl: CC(C)(C)c1cccc(C(N)=O)n1 | CC(C)(C)c1cc[c]c(C(N)=O)n1 + [H] | 484.8
carboxy: CC(C)(C)c1cccc(C(=O)O)n1 | CC(C)(C)c1cc[c]c(C(=O)O)n1 + [H] | 485.9
methylsulfonyl: CC(C)(C)c1cccc(S(C)(=O)=O)n1 | CC(C)(C)c1cc[c]c(S(C)(=O)=O)n1 + [H] | 486.2

substituent: molecule | product | bond dissociation enthalpy (kJ/mol)
tert-butyl: COc1cccc(C(C)(C)C)c1 | COc1[c]c(C(C)(C)C)ccc1 + [H] | 465.4
dimethylamino: COc1cccc(N(C)C)c1 | COc1[c]c(N(C)C)ccc1 + [H] | 466.2
isopropyl: COc1cccc(C(C)C)c1 | COc1[c]c(C(C)C)ccc1 + [H] | 468.2
carbamoyl: COc1cccc(C(N)=O)c1 | COc1[c]c(C(N)=O)ccc1 + [H] | 468.3
vinyl: C=Cc1cccc(OC)c1 | C=Cc1[c]c(OC)ccc1 + [H] | 469.4
methylthio: COc1cccc(SC)c1 | COc1[c]c(SC)ccc1 + [H] | 469.9
ethyl: CCc1cccc(OC)c1 | CCc1[c]c(OC)ccc1 + [H] | 470.4
phenyl: COc1cccc(-c2ccccc2)c1 | COc1[c]c(-c2ccccc2)ccc1 + [H] | 470.5
methyl: COc1cccc(C)c1 | COc1[c]c(C)ccc1 + [H] | 470.7
acetamido: COc1cccc(NC(C)=O)c1 | COc1[c]c(NC(C)=O)ccc1 + [H] | 471.3
acetyl: COc1cccc(C(C)=O)c1 | COc1[c]c(C(C)=O)ccc1 + [H] | 471.4
aminomethyl: COc1cccc(CN)c1 | COc1[c]c(CN)ccc1 + [H] | 471.7
acetoxy: COc1cccc(OC(C)=O)c1 | COc1[c]c(OC(C)=O)ccc1 + [H] | 471.8
cyclopropyl: COc1cccc(C2CC2)c1 | COc1[c]c(C2CC2)ccc1 + [H] | 471.9
mercapto: COc1cccc(S)c1 | COc1[c]c(S)ccc1 + [H] | 472.3
benzyl: COc1cccc(Cc2ccccc2)c1 | COc1[c]c(Cc2ccccc2)ccc1 + [H] | 472.5
methoxy: COc1cccc(OC)c1 | COc1[c]c(OC)ccc1 + [H] | 473.7
hydroxymethyl: COc1cccc(CO)c1 | COc1[c]c(CO)ccc1 + [H] | 474.1
amino: COc1cccc(N)c1 | COc1[c]c(N)ccc1 + [H] | 475.1
bromo: COc1cccc(Br)c1 | COc1[c]c(Br)ccc1 + [H] | 476.5
ethynyl: C#Cc1cccc(OC)c1 | C#Cc1[c]c(OC)ccc1 + [H] | 476.6
methoxycarbonyl: COC(=O)c1cccc(OC)c1 | COC(=O)c1[c]c(OC)ccc1 + [H] | 476.6
hydroxy: COc1cccc(O)c1 | COc1[c]c(O)ccc1 + [H] | 477.1
carboxy: COc1cccc(C(=O)O)c1 | COc1[c]c(C(=O)O)ccc1 + [H] | 477.2
trifluoromethyl: COc1cccc(C(F)(F)F)c1 | COc1[c]c(C(F)(F)F)ccc1 + [H] | 477.3
formyl: COc1cccc(C=O)c1 | COc1[c]c(C=O)ccc1 + [H] | 478.4
chloro: COc1cccc(Cl)c1 | COc1[c]c(Cl)ccc1 + [H] | 478.7
cyano: COc1cccc(C#N)c1 | COc1[c]c(C#N)ccc1 + [H] | 479.1
methylsulfonyl: COc1cccc(S(C)(=O)=O)c1 | COc1[c]c(S(C)(=O)=O)ccc1 + [H] | 479.1
fluoro: COc1cccc(F)c1 | COc1[c]c(F)ccc1 + [H] | 482.8
nitro: COc1cccc([N+](=O)[O-])c1 | COc1[c]c([N+](=O)[O-])ccc1 + [H] | 483.5

Deprotonation enthalpy:

substituent: molecule | product | deprotonation enthalpy (kJ/mol)
nitro: CCC[N+](=O)[O-] | CC[CH-][N+](=O)[O-] | 1492.0
formyl: CCCC=O | CC[CH-]C=O | 1527.3
acetyl: CCCC(C)=O | CC[CH-]C(C)=O | 1536.8
methylsulfonyl: CCCS(C)(=O)=O | CC[CH-]S(C)(=O)=O | 1545.4
carboxy: CCCC(=O)O | CC[CH-]C(=O)O | 1547.1
methoxycarbonyl: CCCC(=O)OC | CC[CH-]C(=O)OC | 1558.7
carbamoyl: CCCC(N)=O | CC[CH-]C(N)=O | 1571.1
cyano: CCCC#N | CC[CH-]C#N | 1572.4